A relaxed molecule: calculated positions (Å); atoms in the order of the SMILES, hydrogens last

C=C[C@@H](C[C@H](C=C)C(=O)OC)NC(C)=O:

{"atoms": ["C", "C", "C", "C", "C", "C", "C", "C", "O", "O", "C", "N", "C", "C", "O", "H", "H", "H", "H", "H", "H", "H", "H", "H", "H", "H", "H", "H", "H", "H", "H", "H"],
 "positions": [[-0.21, -1.72, 3.61], [-0.47, -1.91, 2.32], [-0.1, -0.98, 1.19], [-1.29, -0.81, 0.24], [-0.99, 0.06, -0.98], [-2.21, 0.18, -1.85], [-2.78, 1.34, -2.17], [0.13, -0.56, -1.8], [0.38, -1.74, -1.85], [0.79, 0.38, -2.49], [1.94, -0.11, -3.2], [0.4, 0.28, 1.68], [1.5, 0.89, 1.16], [1.86, 2.22, 1.77], [2.14, 0.4, 0.24], [0.32, -0.85, 3.97], [-0.52, -2.45, 4.34], [-0.99, -2.8, 2.01], [0.72, -1.43, 0.63], [-1.61, -1.8, -0.09], [-2.12, -0.36, 0.79], [-0.67, 1.05, -0.68], [-2.63, -0.75, -2.22], [-2.38, 2.28, -1.82], [-3.67, 1.38, -2.79], [2.33, 0.74, -3.74], [1.65, -0.9, -3.88], [2.67, -0.48, -2.49], [-0.11, 0.75, 2.41], [2.93, 2.23, 1.96], [1.32, 2.43, 2.69], [1.65, 3.0, 1.04]]}